## Bond dissociation enthalpies, calculated (isolated molecules, 298.15 K, some bonds left out, ±2 kJ/mol)

### CC(N)(O)CF

bond	radicals formed	bond dissociation enthalpy (kJ/mol)
C-C	[CH3] + N[C](O)CF	366.2
C-N	C[C](O)CF + [NH2]	371.2
C-C	C[C](N)O + [CH2]F	373.1
C-O	C[C](N)CF + [OH]	396.8
C-H	CC(N)(O)[CH]F + [H]	428.7
N-H	CC([NH])(O)CF + [H]	430.1
C-H	[CH2]C(N)(O)CF + [H]	432.4
O-H	CC(N)([O])CF + [H]	449.0
C-F	[CH2]C(C)(N)O + [F]	480.1

### C#CCNS(=O)(=O)c1cccc(CO)c1

bond	radicals formed	bond dissociation enthalpy (kJ/mol)
N-S	C#CC[NH] + O=[S](=O)c1cccc(CO)c1	309.5
C-N	C#C[CH2] + [NH]S(=O)(=O)c1cccc(CO)c1	317.4
C-O	C#CCNS(=O)(=O)c1cccc([CH2])c1 + [OH]	339.5
C-H	C#CCNS(=O)(=O)c1cccc([CH]O)c1 + [H]	346.0
C-H	C#C[CH]NS(=O)(=O)c1cccc(CO)c1 + [H]	350.2
C-S	C#CCN[S](=O)=O + OCc1c[c]ccc1	355.4
C-C	C#CCNS(=O)(=O)c1c[c]ccc1 + [CH2]O	415.4
N-H	C#CC[N]S(=O)(=O)c1cccc(CO)c1 + [H]	427.6
O-H	C#CCNS(=O)(=O)c1cccc(C[O])c1 + [H]	438.5
C-H	C#CCNS(=O)(=O)c1cc[c]c(CO)c1 + [H]	472.3
C-H	C#CCNS(=O)(=O)c1c[c]cc(CO)c1 + [H]	472.8
C-H	C#CCNS(=O)(=O)c1[c]c(CO)ccc1 + [H]	475.5
C-H	C#CCNS(=O)(=O)c1[c]ccc(CO)c1 + [H]	481.0
C-C	[C]#C + [CH2]NS(=O)(=O)c1cccc(CO)c1	494.6
C-H	[C]#CCNS(=O)(=O)c1cccc(CO)c1 + [H]	559.0

### C#CC12CC(C(F)(F)F)C1CSCS2

bond	radicals formed	bond dissociation enthalpy (kJ/mol)
C-H	C#CC12CC(C(F)(F)F)C1CS[CH]S2 + [H]	367.7
C-H	C#CC12CC(C(F)(F)F)C1[CH]SCS2 + [H]	383.1
C-H	C#CC12CC(C(F)(F)F)[C]1CSCS2 + [H]	403.9
C-C	C#CC12C[CH]C1CSCS2 + F[C](F)F	429.4
C-H	C#CC12[CH]C(C(F)(F)F)C1CSCS2 + [H]	430.8
C-H	C#CC12C[C](C(F)(F)F)C1CSCS2 + [H]	432.1
C-C	[C]#C + FC(F)(F)C1C[C]2SCSCC21	499.2
C-F	C#CC12CC([C](F)F)C1CSCS2 + [F]	532.0
C-H	[C]#CC12CC(C(F)(F)F)C1CSCS2 + [H]	553.2

### CS(=O)COP(=O)(O)O

bond	radicals formed	bond dissociation enthalpy (kJ/mol)
C-S	C[S]=O + [CH2]OP(=O)(O)O	247.0
C-S	[CH3] + O=[S]COP(=O)(O)O	250.5
C-O	[CH2]S(C)=O + [O]P(=O)(O)O	407.0
C-H	CS(=O)[CH]OP(=O)(O)O + [H]	415.1
C-H	[CH2]S(=O)COP(=O)(O)O + [H]	431.4
O-H	CS(=O)COP([O])(=O)O + [H]	488.8
O-P	CS(=O)CO[P](=O)O + [OH]	525.5